# Enthalpies of homolysis of O=C(Nc1cncc2cc[nH]c12)n1nnc(Cl)n1, calculated (gas phase, 298.15 K, some bonds left out, machine-learned potential, ±0.7 kcal/mol)

bond	radicals formed	enthalpy of homolysis (kcal/mol)
C-H	O=C(Nc1cncc2[c]c[nH]c12)n1nnc(Cl)n1 + [H] (hydrogen atom)	120.6
C-H	O=C(Nc1cncc2c[c][nH]c12)n1nnc(Cl)n1 + [H] (hydrogen atom)	119.6
C-H	O=C(Nc1cn[c]c2cc[nH]c12)n1nnc(Cl)n1 + [H] (hydrogen atom)	108.0
C-H	O=C(Nc1[c]ncc2cc[nH]c12)n1nnc(Cl)n1 + [H] (hydrogen atom)	107.2
C-Cl	O=C(Nc1cncc2cc[nH]c12)n1n[c]nn1 + [Cl] (chlorine atom)	101.1
C-N	O=[C]Nc1cncc2cc[nH]c12 + ClC1=N[N]N=N1	94.4
N-H	O=C(Nc1cncc2c1[N]C=C2)n1nnc(Cl)n1 + [H] (hydrogen atom)	93.8
N-H	O=C([N]c1cncc2cc[nH]c12)n1nnc(Cl)n1 + [H] (hydrogen atom)	92.4
C-N	O=[C]n1nnc(Cl)n1 + [NH]c1cncc2cc[nH]c12	88.7